Isomers of C30H18 made of 7 fused benzene rings (±1.3 kJ/mol), calculated

| SMILES | pairs of crowded hydrogens | thickness (Å) | energy above the best (kJ/mol) |
| --- | --- | --- | --- |
| c1ccc2cc3c(cc2c1)c1ccccc1c1ccc2c4ccccc4ccc2c13 | 4 | 2.3 | 34 |
| c1ccc2c(c1)ccc1cc3cc4ccc5c6ccccc6ccc5c4cc3cc12 | 3 | 0.0 | 27 |
| c1ccc2cc3c(cc2c1)c1c2ccccc2ccc1c1ccc2ccccc2c13 | 3 | 3.3 | 55 |
| c1ccc2cc3cc4c(ccc5c6cc7ccccc7cc6ccc45)cc3cc2c1 | 2 | 0.0 | 57 |